# Bond strengths (computed, gas phase, 298.15 K, from a machine-learned potential, ±1.8 kJ/mol)

## C#CCNCCC

bond: radicals formed; bond dissociation enthalpy (kJ/mol)
C-N: C#C[CH2] + CCC[NH]; 295.0
C-H: C#C[CH]NCCC + hydrogen atom ([H]); 338.4
C-C: C#CCN[CH2] + ethyl radical ([CH2]C); 345.5
C-N: C#CC[NH] + [CH2]CC; 351.8
C-C: C#CCNC[CH2] + methyl radical ([CH3]); 374.5
C-H: C#CCN[CH]CC + hydrogen atom ([H]); 389.4
N-H: C#CC[N]CCC + hydrogen atom ([H]); 401.2
C-H: C#CCNC[CH]C + hydrogen atom ([H]); 413.9
C-H: C#CCNCC[CH2] + hydrogen atom ([H]); 424.2
C-C: [C]#C + [CH2]NCCC; 487.8
C-H: [C]#CCNCCC + hydrogen atom ([H]); 554.0

## C#CCNCF

C-N: C#C[CH2] + [NH]CF; 304.4
C-H: C#C[CH]NCF + hydrogen atom ([H]); 344.9
C-N: C#CC[NH] + [CH2]F; 385.6
C-H: C#CCN[CH]F + hydrogen atom ([H]); 417.0
N-H: C#CC[N]CF + hydrogen atom ([H]); 420.4
C-F: C#CCN[CH2] + fluorine atom ([F]); 469.8
C-C: [C]#C + [CH2]NCF; 490.3
C-H: [C]#CCNCF + hydrogen atom ([H]); 558.7

## C#CCNCO

C-N: C#C[CH2] + [NH]CO; 300.4
C-H: C#C[CH]NCO + hydrogen atom ([H]); 346.2
C-N: C#CC[NH] + [CH2]O; 360.6
C-O: C#CCN[CH2] + hydroxyl radical ([OH]); 388.6
C-H: C#CCN[CH]O + hydrogen atom ([H]); 400.6
N-H: C#CC[N]CO + hydrogen atom ([H]); 412.6
O-H: C#CCNC[O] + hydrogen atom ([H]); 444.0
C-C: [C]#C + [CH2]NCO; 486.8
C-H: [C]#CCNCO + hydrogen atom ([H]); 555.4

## C#CCNCOC

C-N: C#C[CH2] + COC[NH]; 299.4
C-H: C#C[CH]NCOC + hydrogen atom ([H]); 339.8
C-O: C#CCN[CH2] + methoxy radical (C[O]); 347.1
C-O: C#CCNC[O] + methyl radical ([CH3]); 348.5
C-N: C#CC[NH] + [CH2]OC; 354.2
C-H: C#CCN[CH]OC + hydrogen atom ([H]); 395.9
C-H: C#CCNCO[CH2] + hydrogen atom ([H]); 400.7
N-H: C#CC[N]COC + hydrogen atom ([H]); 409.2
C-C: [C]#C + [CH2]NCOC; 490.3
C-H: [C]#CCNCOC + hydrogen atom ([H]); 555.4